Relaxed molecules: computed positions (Å); atoms in no particular order

atom x y z
C1 0.276 2.282 0.190
H2 1.247 -3.281 -1.227
H3 -1.088 0.104 -1.205
C4 -0.895 4.809 -0.037
C5 1.067 3.405 -0.064
C6 -0.459 -0.596 -0.671
H7 -0.520 0.139 1.340
H8 1.109 5.515 -0.370
H9 -0.820 -2.139 -2.038
C10 0.485 4.656 -0.174
C11 -1.675 3.692 0.211
H12 2.077 -2.970 1.117
C13 -1.103 2.424 0.324
C14 -0.295 -4.023 0.007
H15 -1.742 1.574 0.509
C16 1.356 -2.307 0.655
O17 0.957 1.106 0.289
H18 -1.348 5.785 -0.125
H19 -2.746 3.792 0.317
H20 0.540 -5.546 -1.185
H21 1.808 -0.710 1.945
C22 -0.188 -5.276 -0.431
C23 0.219 -0.093 0.565
H24 2.135 3.269 -0.165
C25 0.556 -2.877 -0.480
C26 1.205 -1.069 1.122
H27 -1.029 -3.770 0.764
C28 -0.300 -1.835 -1.138
H29 -0.823 -6.061 -0.047

SMILES: C=C[C@@H]1C=C[C@@H](Oc2ccccc2)C=C1

---

atom x y z
C1 -0.041 -0.681 -0.251
H2 -0.800 0.914 1.872
C3 1.778 1.569 0.093
H4 -3.871 -3.292 -1.282
C5 0.605 1.670 -0.536
H6 0.366 2.594 -1.041
H7 -2.616 -1.773 0.477
C8 -0.040 -0.938 1.235
H9 -1.006 0.782 -1.359
C10 2.962 3.241 1.166
C11 -2.899 -2.852 -1.444
F12 1.896 3.801 1.741
S13 -0.677 -2.206 -2.518
H14 -0.417 -0.319 3.205
C15 -0.445 -0.067 2.154
H16 0.972 -0.898 -0.622
F17 3.855 4.186 0.934
H18 -2.437 -3.603 -3.460
O19 2.668 2.650 -0.004
H20 2.130 0.727 0.664
H21 0.321 -1.917 1.525
F22 3.476 2.384 2.055
C23 -2.176 -3.027 -2.588
C24 -1.003 -1.608 -0.939
C25 -2.226 -2.035 -0.496
N26 -0.373 0.697 -0.584

SMILES: C=C[C@H](N/C=C/OC(F)(F)F)c1cccs1

---

atom x y z
H1 1.746 3.190 -1.710
C2 -0.782 -1.772 1.262
C3 -2.505 -3.021 2.389
H4 3.781 1.369 0.457
C5 2.638 1.274 -1.313
C6 -0.032 0.816 -0.031
C7 -3.048 -0.948 1.290
H8 2.459 1.358 -3.445
C9 -3.438 -2.055 2.033
H10 0.247 -1.682 0.945
C11 -1.322 0.391 0.123
H12 -3.768 -0.195 1.005
C13 -1.177 -2.878 1.999
C14 2.386 0.624 -2.641
C15 -1.715 -0.794 0.904
C16 0.266 1.980 -0.824
H17 3.098 -0.176 -2.832
H18 -4.471 -2.163 2.331
H19 2.018 2.842 0.002
C20 1.715 2.406 -0.953
O21 -2.336 1.043 -0.428
H22 1.377 0.207 -2.681
H23 -1.931 1.814 -0.911
O24 -0.619 2.645 -1.383
C25 3.616 0.881 -0.494
H26 4.280 0.071 -0.763
H27 -2.811 -3.885 2.963
H28 -0.450 -3.632 2.264
H29 0.778 0.288 0.443

SMILES: C=C(C)CC(=O)/C=C(\O)c1ccccc1

---

atom x y z
H1 -0.688 0.318 -0.521
H2 -0.081 2.593 0.674
C3 0.551 -1.351 -0.590
O4 0.356 -2.894 -2.240
C5 -0.210 1.951 1.541
N6 -0.087 -1.842 -1.791
C7 0.128 -0.210 -0.042
H8 -1.254 1.689 1.674
H9 0.143 2.473 2.427
O10 -1.008 -1.204 -2.284
H11 1.343 -1.992 -0.241
S12 0.806 0.470 1.392

SMILES: CS/C=C/[N+](=O)[O-]

---

atom x y z
H1 -2.650 -1.087 -0.191
C2 -0.287 1.963 -0.816
H3 -0.278 -3.465 -1.672
O4 2.296 1.017 0.005
H5 -0.062 2.322 1.277
C6 0.449 2.554 0.341
C7 0.632 -2.029 0.433
H8 1.255 -2.815 0.011
O9 -1.219 0.253 0.490
C10 -1.725 -1.078 0.392
H11 3.445 2.385 1.397
H12 0.507 3.640 0.276
C13 -0.717 -2.012 -0.210
F14 0.488 -2.284 1.798
H15 1.131 -1.066 0.332
C16 -1.039 0.870 -0.707
O17 2.584 2.812 1.309
H18 -1.948 -1.369 1.415
H19 -0.196 2.418 -1.791
C20 -1.001 -2.769 -1.270
C21 1.852 2.022 0.496
H22 -1.555 0.431 -1.553
H23 -1.963 -2.713 -1.760

SMILES: C=C(CF)CO/C=C\CC(=O)O

---

atom x y z
H1 -0.683 -3.245 -2.820
H2 1.772 2.041 1.091
H3 2.642 -3.564 -0.459
H4 -2.085 2.183 -0.885
H5 0.405 -1.193 2.316
H6 -2.612 2.028 2.134
H7 2.839 0.712 -0.635
O8 -0.083 1.721 -0.648
H9 -2.375 3.843 2.393
C10 2.850 -1.435 -0.656
H11 -0.253 3.739 1.172
H12 1.080 -3.404 1.455
C13 -0.286 1.582 0.756
H14 -0.979 0.753 0.946
H15 -1.094 2.154 -2.336
C16 2.348 -2.597 -0.079
C17 1.073 1.249 1.365
C18 1.094 -1.260 1.483
H19 0.968 1.257 2.451
C20 -0.850 2.848 1.327
C21 -2.006 2.913 1.984
C22 2.466 -0.189 -0.169
H23 0.020 -0.718 -1.070
C24 1.471 -2.506 0.998
H25 -2.934 -2.489 -2.419
C26 1.578 -0.088 0.900
C27 -1.724 0.228 -1.674
H28 -2.725 0.142 -2.087
Si29 -1.572 -2.572 -1.850
H30 -1.614 -3.406 -0.630
H31 3.534 -1.498 -1.491
C32 -1.281 1.638 -1.391
C33 -0.978 -0.863 -1.474

SMILES: C=C[C@H](Cc1ccccc1)OC/C=C/[SiH3]

---

atom x y z
H1 0.332 -1.982 0.847
S2 1.133 1.200 0.707
O3 1.337 -2.185 -0.951
H4 1.870 -1.474 -0.578
C5 -0.566 0.081 -0.868
H6 -0.185 -3.295 -0.208
H7 0.351 0.176 -1.450
O8 1.232 2.392 -0.067
H9 -1.188 -1.718 -1.784
H10 1.922 2.045 2.700
H11 -1.303 2.007 -1.455
C12 -0.953 -1.377 -0.773
H13 -2.543 0.909 -0.822
H14 -1.860 -1.470 -0.170
H15 -1.885 0.660 -2.445
C16 0.977 1.594 2.407
C17 0.145 -2.257 -0.193
H18 0.801 0.678 2.963
O19 2.145 0.200 0.545
H20 0.161 2.298 2.526
O21 -0.278 0.542 0.504
C22 -1.642 0.975 -1.431

SMILES: C[C@H](CCO)OS(C)(=O)=O